Conformers, computed (isolated molecules, atoms numbered as in the SMILES, hydrogens last, from a machine-learned potential, ±0.4 kJ/mol)

CC#CCC(O)O:

conformer	shape	energy above the lowest (kJ/mol)
1	C3-C4-C5-O6 -71°; C4-C5-O6-H14 173°; C4-C5-O7-H15 -48°	0.00
2	C3-C4-C5-O6 -63°; C4-C5-O6-H14 49°; C4-C5-O7-H15 -49°	2.46
3	C3-C4-C5-O6 61°; C4-C5-O6-H14 53°; C4-C5-O7-H15 -178°	5.67
4	C3-C4-C5-O6 -67°; C4-C5-O6-H14 175°; C4-C5-O7-H15 63°	6.88
5	C3-C4-C5-O6 58°; C4-C5-O6-H14 -55°; C4-C5-O7-H15 -173°	7.46

CCC(=N)CC(=O)O:

conformer	shape	energy above the lowest (kJ/mol)
1	C1-C2-C3-N4 -120°; C2-C3-C5-C6 166°; C3-C5-C6-O7 -167°; C5-C6-O8-H17 -5°; hydrogen bond O8-H···N4 1.71 Å	0.00
2	C1-C2-C3-N4 -2°; C2-C3-C5-C6 -70°; C3-C5-C6-O7 1°; C5-C6-O8-H17 179°	4.20
3	C1-C2-C3-N4 130°; C2-C3-C5-C6 -57°; C3-C5-C6-O7 -5°; C5-C6-O8-H17 178°	8.07
4	C1-C2-C3-N4 1°; C2-C3-C5-C6 -180°; C3-C5-C6-O7 2°; C5-C6-O8-H17 -180°; hydrogen bond N4-H···O7 2.04 Å	8.91
5	C1-C2-C3-N4 -100°; C2-C3-C5-C6 -177°; C3-C5-C6-O7 4°; C5-C6-O8-H17 -180°; hydrogen bond N4-H···O7 2.05 Å	12.29

NC[C@H]1CSC[C@H](B(O)O)C[C@H]1NC(=O)c1c[nH]nn1:

conformer	shape	energy above the lowest (kJ/mol)
1	H21-N1-C2-C3 -172°; N1-C2-C3-C4 -52°; C6-C7-B8-O9 -178°; C7-B8-O9-H31 -1°; C7-B8-O10-H32 179°; hydrogen bond O9-H···O15 1.82 Å; hydrogen bond N13-H···N1 1.96 Å	0.00
2	H21-N1-C2-C3 70°; N1-C2-C3-C4 174°; C6-C7-B8-O9 19°; C7-B8-O9-H31 179°; C7-B8-O10-H32 -178°; hydrogen bond N1-H···O15 2.18 Å	2.40
3	H21-N1-C2-C3 -85°; N1-C2-C3-C4 166°; C6-C7-B8-O9 76°; C7-B8-O9-H31 -177°; C7-B8-O10-H32 178°	12.29
4	H21-N1-C2-C3 -66°; N1-C2-C3-C4 70°; C6-C7-B8-O9 -146°; C7-B8-O9-H31 -179°; C7-B8-O10-H32 178°	14.19
5	H21-N1-C2-C3 -173°; N1-C2-C3-C4 66°; C6-C7-B8-O9 153°; C7-B8-O9-H31 175°; C7-B8-O10-H32 -177°	15.71

C=CC[C@H]1COC(=O)[C@H]1Br:

conformer	shape	energy above the lowest (kJ/mol)
1	C1-C2-C3-C4 115°; C2-C3-C4-C5 177°	0.00
2	C1-C2-C3-C4 -112°; C2-C3-C4-C5 -178°	0.63
3	C1-C2-C3-C4 -116°; C2-C3-C4-C5 64°	1.20
4	C1-C2-C3-C4 -10°; C2-C3-C4-C5 175°	3.42
5	C1-C2-C3-C4 9°; C2-C3-C4-C5 71°	4.73

C=CC[C@H]1COC(=O)[C@@H]1Br:

conformer	shape	energy above the lowest (kJ/mol)
1	C1-C2-C3-C4 117°; C2-C3-C4-C5 -179°	0.00
2	C1-C2-C3-C4 -117°; C2-C3-C4-C5 70°	0.29
3	C1-C2-C3-C4 -115°; C2-C3-C4-C5 64°	3.33
4	C1-C2-C3-C4 -113°; C2-C3-C4-C5 -58°	3.59
5	C1-C2-C3-C4 5°; C2-C3-C4-C5 73°	4.04

N#CCN(C(=O)O)c1ccccc1:

conformer	shape	energy above the lowest (kJ/mol)
1	C2-C3-N4-C5 -94°; C3-N4-C5-O6 -6°; N4-C5-O7-H16 179°; C3-N4-C8-C9 88°	0.00
2	C2-C3-N4-C5 84°; C3-N4-C5-O6 4°; N4-C5-O7-H16 179°; C3-N4-C8-C9 -127°	0.05
3	C2-C3-N4-C5 79°; C3-N4-C5-O6 -175°; N4-C5-O7-H16 -179°; C3-N4-C8-C9 37°	2.60
4	C2-C3-N4-C5 101°; C3-N4-C5-O6 5°; N4-C5-O7-H16 2°; C3-N4-C8-C9 85°	14.77